Bond dissociation enthalpies (computed, gas phase, 298.15 K, ±0.03 eV)

CC(=O)CNS(=O)(=O)c1cccc([N+](=O)[O-])c1

bond	radicals formed	bond dissociation enthalpy (eV)
C-C	[CH3] + O=[C]CNS(=O)(=O)c1cccc([N+](=O)[O-])c1	3.817
C-C	C[C]=O + [CH2]NS(=O)(=O)c1cccc([N+](=O)[O-])c1	3.515
C-N	[CH2]C(C)=O + [NH]S(=O)(=O)c1cccc([N+](=O)[O-])c1	3.750
N-S	CC(=O)C[NH] + O=[N+]([O-])c1cccc([S](=O)=O)c1	3.338
C-S	CC(=O)CN[S](=O)=O + O=[N+]([O-])c1c[c]ccc1	3.701
C-H	[CH2]C(=O)CNS(=O)(=O)c1cccc([N+](=O)[O-])c1 + [H]	4.237
C-H	CC(=O)[CH]NS(=O)(=O)c1cccc([N+](=O)[O-])c1 + [H]	3.661
N-H	CC(=O)C[N]S(=O)(=O)c1cccc([N+](=O)[O-])c1 + [H]	4.601
C-H	CC(=O)CNS(=O)(=O)c1[c]ccc([N+](=O)[O-])c1 + [H]	5.010
C-H	CC(=O)CNS(=O)(=O)c1c[c]cc([N+](=O)[O-])c1 + [H]	4.944
C-H	CC(=O)CNS(=O)(=O)c1cc[c]c([N+](=O)[O-])c1 + [H]	5.033
C-H	CC(=O)CNS(=O)(=O)c1[c]c([N+](=O)[O-])ccc1 + [H]	5.030
C-N	CC(=O)CNS(=O)(=O)c1c[c]ccc1 + O=[N+][O-]	3.155

CC(=O)NCNS(=O)(=O)c1cccc(C(=O)O)c1

bond	radicals formed	bond dissociation enthalpy (eV)
C-C	[CH3] + O=[C]NCNS(=O)(=O)c1cccc(C(=O)O)c1	3.961
C-N	C[C]=O + [NH]CNS(=O)(=O)c1cccc(C(=O)O)c1	4.385
C-N	CC([NH])=O + [CH2]NS(=O)(=O)c1cccc(C(=O)O)c1	4.185
C-N	[CH2]NC(C)=O + [NH]S(=O)(=O)c1cccc(C(=O)O)c1	3.853
N-S	CC(=O)NC[NH] + O=C(O)c1cccc([S](=O)=O)c1	3.395
C-S	CC(=O)NCN[S](=O)=O + O=C(O)c1c[c]ccc1	3.730
C-C	CC(=O)NCNS(=O)(=O)c1c[c]ccc1 + O=[C]O	4.627
C-O	CC(=O)NCNS(=O)(=O)c1cccc([C]=O)c1 + [OH]	4.785
C-H	[CH2]C(=O)NCNS(=O)(=O)c1cccc(C(=O)O)c1 + [H]	4.272
N-H	CC(=O)[N]CNS(=O)(=O)c1cccc(C(=O)O)c1 + [H]	4.740
C-H	CC(=O)N[CH]NS(=O)(=O)c1cccc(C(=O)O)c1 + [H]	4.102
N-H	CC(=O)NC[N]S(=O)(=O)c1cccc(C(=O)O)c1 + [H]	4.643
C-H	CC(=O)NCNS(=O)(=O)c1[c]ccc(C(=O)O)c1 + [H]	4.980
C-H	CC(=O)NCNS(=O)(=O)c1c[c]cc(C(=O)O)c1 + [H]	4.930
C-H	CC(=O)NCNS(=O)(=O)c1cc[c]c(C(=O)O)c1 + [H]	4.959
O-H	CC(=O)NCNS(=O)(=O)c1cccc(C([O])=O)c1 + [H]	4.790
C-H	CC(=O)NCNS(=O)(=O)c1[c]c(C(=O)O)ccc1 + [H]	4.947

CC(=O)NCNS(=O)(=O)c1cccc(C(C)=O)c1

bond	radicals formed	bond dissociation enthalpy (eV)
C-C	[CH3] + CC(=O)c1cccc(S(=O)(=O)NCN[C]=O)c1	3.922
C-N	C[C]=O + CC(=O)c1cccc(S(=O)(=O)NC[NH])c1	4.354
C-N	CC([NH])=O + [CH2]NS(=O)(=O)c1cccc(C(C)=O)c1	4.128
C-N	[CH2]NC(C)=O + CC(=O)c1cccc(S([NH])(=O)=O)c1	3.793
N-S	CC(=O)NC[NH] + CC(=O)c1cccc([S](=O)=O)c1	3.334
C-S	CC(=O)NCN[S](=O)=O + CC(=O)c1c[c]ccc1	3.688
C-C	CC(=O)NCNS(=O)(=O)c1c[c]ccc1 + C[C]=O	4.204
C-C	CC(=O)NCNS(=O)(=O)c1cccc([C]=O)c1 + [CH3]	3.687
C-H	[CH2]C(=O)NCNS(=O)(=O)c1cccc(C(C)=O)c1 + [H]	4.267
N-H	CC(=O)[N]CNS(=O)(=O)c1cccc(C(C)=O)c1 + [H]	4.747
C-H	CC(=O)N[CH]NS(=O)(=O)c1cccc(C(C)=O)c1 + [H]	3.999
N-H	CC(=O)NC[N]S(=O)(=O)c1cccc(C(C)=O)c1 + [H]	4.576
C-H	CC(=O)NCNS(=O)(=O)c1[c]ccc(C(C)=O)c1 + [H]	4.962
C-H	CC(=O)NCNS(=O)(=O)c1c[c]cc(C(C)=O)c1 + [H]	4.911
C-H	CC(=O)NCNS(=O)(=O)c1cc[c]c(C(C)=O)c1 + [H]	4.998
C-H	[CH2]C(=O)c1cccc(S(=O)(=O)NCNC(C)=O)c1 + [H]	4.190
C-H	CC(=O)NCNS(=O)(=O)c1[c]c(C(C)=O)ccc1 + [H]	4.924

CC(=O)NCNS(=O)(=O)c1cccc(C)c1

bond	radicals formed	bond dissociation enthalpy (eV)
C-C	[CH3] + Cc1cccc(S(=O)(=O)NCN[C]=O)c1	3.891
C-N	C[C]=O + Cc1cccc(S(=O)(=O)NC[NH])c1	4.322
C-N	CC([NH])=O + [CH2]NS(=O)(=O)c1cccc(C)c1	4.124
C-N	[CH2]NC(C)=O + Cc1cccc(S([NH])(=O)=O)c1	3.779
N-S	CC(=O)NC[NH] + Cc1cccc([S](=O)=O)c1	3.312
C-S	CC(=O)NCN[S](=O)=O + Cc1c[c]ccc1	3.704
C-C	CC(=O)NCNS(=O)(=O)c1c[c]ccc1 + [CH3]	4.464
C-H	[CH2]C(=O)NCNS(=O)(=O)c1cccc(C)c1 + [H]	4.267
N-H	CC(=O)[N]CNS(=O)(=O)c1cccc(C)c1 + [H]	4.739
C-H	CC(=O)N[CH]NS(=O)(=O)c1cccc(C)c1 + [H]	4.033
N-H	CC(=O)NC[N]S(=O)(=O)c1cccc(C)c1 + [H]	4.568
C-H	CC(=O)NCNS(=O)(=O)c1[c]ccc(C)c1 + [H]	4.967
C-H	CC(=O)NCNS(=O)(=O)c1c[c]cc(C)c1 + [H]	4.902
C-H	CC(=O)NCNS(=O)(=O)c1cc[c]c(C)c1 + [H]	4.837
C-H	[CH2]c1cccc(S(=O)(=O)NCNC(C)=O)c1 + [H]	3.852
C-H	CC(=O)NCNS(=O)(=O)c1[c]c(C)ccc1 + [H]	4.908

CC(=O)NCNS(=O)(=O)c1cccc(C2CC2)c1

bond	radicals formed	bond dissociation enthalpy (eV)
C-C	[CH3] + O=[C]NCNS(=O)(=O)c1cccc(C2CC2)c1	3.962
C-N	C[C]=O + [NH]CNS(=O)(=O)c1cccc(C2CC2)c1	4.408
C-N	CC([NH])=O + [CH2]NS(=O)(=O)c1cccc(C2CC2)c1	4.187
C-N	[CH2]NC(C)=O + [NH]S(=O)(=O)c1cccc(C2CC2)c1	3.842
N-S	CC(=O)NC[NH] + O=[S](=O)c1cccc(C2CC2)c1	3.374
C-S	CC(=O)NCN[S](=O)=O + [c]1cccc(C2CC2)c1	3.771
C-C	CC(=O)NCNS(=O)(=O)c1c[c]ccc1 + [CH]1CC1	4.937
C-H	[CH2]C(=O)NCNS(=O)(=O)c1cccc(C2CC2)c1 + [H]	4.364
N-H	CC(=O)[N]CNS(=O)(=O)c1cccc(C2CC2)c1 + [H]	4.739
C-H	CC(=O)N[CH]NS(=O)(=O)c1cccc(C2CC2)c1 + [H]	4.267
N-H	CC(=O)NC[N]S(=O)(=O)c1cccc(C2CC2)c1 + [H]	4.672
C-H	CC(=O)NCNS(=O)(=O)c1[c]ccc(C2CC2)c1 + [H]	4.990
C-H	CC(=O)NCNS(=O)(=O)c1c[c]cc(C2CC2)c1 + [H]	4.892
C-H	CC(=O)NCNS(=O)(=O)c1cc[c]c(C2CC2)c1 + [H]	4.914
C-H	CC(=O)NCNS(=O)(=O)c1cccc([C]2CC2)c1 + [H]	4.239
C-H	CC(=O)NCNS(=O)(=O)c1cccc(C2[CH]C2)c1 + [H]	4.724
C-H	CC(=O)NCNS(=O)(=O)c1[c]c(C2CC2)ccc1 + [H]	4.952

CC(=O)NCNS(=O)(=O)c1cccc(C=O)c1

bond	radicals formed	bond dissociation enthalpy (eV)
C-C	[CH3] + O=[C]NCNS(=O)(=O)c1cccc(C=O)c1	3.965
C-N	C[C]=O + [NH]CNS(=O)(=O)c1cccc(C=O)c1	4.402
C-N	CC([NH])=O + [CH2]NS(=O)(=O)c1cccc(C=O)c1	4.176
C-N	[CH2]NC(C)=O + [NH]S(=O)(=O)c1cccc(C=O)c1	3.961
N-S	CC(=O)NC[NH] + O=Cc1cccc([S](=O)=O)c1	3.388
C-S	CC(=O)NCN[S](=O)=O + O=Cc1c[c]ccc1	3.712
C-C	CC(=O)NCNS(=O)(=O)c1c[c]ccc1 + [CH]=O	4.276
C-H	[CH2]C(=O)NCNS(=O)(=O)c1cccc(C=O)c1 + [H]	4.272
N-H	CC(=O)[N]CNS(=O)(=O)c1cccc(C=O)c1 + [H]	4.729
C-H	CC(=O)N[CH]NS(=O)(=O)c1cccc(C=O)c1 + [H]	4.097
N-H	CC(=O)NC[N]S(=O)(=O)c1cccc(C=O)c1 + [H]	4.681
C-H	CC(=O)NCNS(=O)(=O)c1[c]ccc(C=O)c1 + [H]	4.986
C-H	CC(=O)NCNS(=O)(=O)c1c[c]cc(C=O)c1 + [H]	4.911
C-H	CC(=O)NCNS(=O)(=O)c1cc[c]c(C=O)c1 + [H]	5.002
C-H	CC(=O)NCNS(=O)(=O)c1cccc([C]=O)c1 + [H]	3.966
C-H	CC(=O)NCNS(=O)(=O)c1[c]c(C=O)ccc1 + [H]	4.981

CC(=O)NCNS(=O)(=O)c1cccc(CN)c1

bond	radicals formed	bond dissociation enthalpy (eV)
C-C	[CH3] + NCc1cccc(S(=O)(=O)NCN[C]=O)c1	3.952
C-N	C[C]=O + [NH]CNS(=O)(=O)c1cccc(CN)c1	4.432
C-N	CC([NH])=O + [CH2]NS(=O)(=O)c1cccc(CN)c1	4.227
C-N	[CH2]NC(C)=O + [NH]S(=O)(=O)c1cccc(CN)c1	3.902
N-S	CC(=O)NC[NH] + NCc1cccc([S](=O)=O)c1	3.411
C-S	CC(=O)NCN[S](=O)=O + NCc1c[c]ccc1	3.815
C-C	CC(=O)NCNS(=O)(=O)c1c[c]ccc1 + [CH2]N	4.224
C-N	[CH2]c1cccc(S(=O)(=O)NCNC(C)=O)c1 + [NH2]	3.246
C-H	[CH2]C(=O)NCNS(=O)(=O)c1cccc(CN)c1 + [H]	4.277
N-H	CC(=O)[N]CNS(=O)(=O)c1cccc(CN)c1 + [H]	4.762
C-H	CC(=O)N[CH]NS(=O)(=O)c1cccc(CN)c1 + [H]	4.128
N-H	CC(=O)NC[N]S(=O)(=O)c1cccc(CN)c1 + [H]	4.657
C-H	CC(=O)NCNS(=O)(=O)c1[c]ccc(CN)c1 + [H]	4.995
C-H	CC(=O)NCNS(=O)(=O)c1c[c]cc(CN)c1 + [H]	4.895
C-H	CC(=O)NCNS(=O)(=O)c1cc[c]c(CN)c1 + [H]	4.891
C-H	CC(=O)NCNS(=O)(=O)c1cccc([CH]N)c1 + [H]	3.425
N-H	CC(=O)NCNS(=O)(=O)c1cccc(C[NH])c1 + [H]	4.410
C-H	CC(=O)NCNS(=O)(=O)c1[c]c(CN)ccc1 + [H]	4.946

CC(=O)NCNS(=O)(=O)c1cccc(N(C)C)c1

bond	radicals formed	bond dissociation enthalpy (eV)
C-C	[CH3] + CN(C)c1cccc(S(=O)(=O)NCN[C]=O)c1	3.976
C-N	C[C]=O + CN(C)c1cccc(S(=O)(=O)NC[NH])c1	4.427
C-N	CC([NH])=O + [CH2]NS(=O)(=O)c1cccc(N(C)C)c1	4.229
C-N	[CH2]NC(C)=O + CN(C)c1cccc(S([NH])(=O)=O)c1	3.886
N-S	CC(=O)NC[NH] + CN(C)c1cccc([S](=O)=O)c1	3.411
C-S	CC(=O)NCN[S](=O)=O + CN(C)c1c[c]ccc1	3.838
C-N	CC(=O)NCNS(=O)(=O)c1c[c]ccc1 + C[N]C	4.227
C-N	C[N]c1cccc(S(=O)(=O)NCNC(C)=O)c1 + [CH3]	3.153
C-H	[CH2]C(=O)NCNS(=O)(=O)c1cccc(N(C)C)c1 + [H]	4.286
N-H	CC(=O)[N]CNS(=O)(=O)c1cccc(N(C)C)c1 + [H]	4.734
C-H	CC(=O)N[CH]NS(=O)(=O)c1cccc(N(C)C)c1 + [H]	4.111
N-H	CC(=O)NC[N]S(=O)(=O)c1cccc(N(C)C)c1 + [H]	4.668
C-H	CC(=O)NCNS(=O)(=O)c1[c]ccc(N(C)C)c1 + [H]	5.035
C-H	CC(=O)NCNS(=O)(=O)c1c[c]cc(N(C)C)c1 + [H]	4.878
C-H	CC(=O)NCNS(=O)(=O)c1cc[c]c(N(C)C)c1 + [H]	4.837
C-H	[CH2]N(C)c1cccc(S(=O)(=O)NCNC(C)=O)c1 + [H]	3.944
C-H	CC(=O)NCNS(=O)(=O)c1[c]c(N(C)C)ccc1 + [H]	4.885